Computed conformers (isolated molecules, atoms numbered as in the SMILES, hydrogens last, ±0.4 kJ/mol):

COOCC(=O)NCC(C)C

conformer: shape, energy above the lowest (kJ/mol)
1: C1-O2-O3-C4 111°; O2-O3-C4-C5 70°; O3-C4-C5-O6 -170°; C4-C5-N7-C8 -175°; C5-N7-C8-C9 99°, 0.00
2: C1-O2-O3-C4 -111°; O2-O3-C4-C5 -73°; O3-C4-C5-O6 174°; C4-C5-N7-C8 180°; C5-N7-C8-C9 87°, 1.28
3: C1-O2-O3-C4 -113°; O2-O3-C4-C5 -73°; O3-C4-C5-O6 173°; C4-C5-N7-C8 180°; C5-N7-C8-C9 104°, 1.54
4: C1-O2-O3-C4 113°; O2-O3-C4-C5 73°; O3-C4-C5-O6 -173°; C4-C5-N7-C8 -179°; C5-N7-C8-C9 -104°, 2.10

COOCC(=O)NCC(F)(F)F

1: C1-O2-O3-C4 114°; O2-O3-C4-C5 72°; O3-C4-C5-O6 -171°; C4-C5-N7-C8 -180°; C5-N7-C8-C9 -112°, 0.00
2: C1-O2-O3-C4 -120°; O2-O3-C4-C5 -72°; O3-C4-C5-O6 173°; C4-C5-N7-C8 179°; C5-N7-C8-C9 112°, 0.15
3: C1-O2-O3-C4 -125°; O2-O3-C4-C5 -72°; O3-C4-C5-O6 175°; C4-C5-N7-C8 177°; C5-N7-C8-C9 -104°, 0.44

COOCC(=O)NC[N+](=O)[O-]

1: C1-O2-O3-C4 -113°; O2-O3-C4-C5 -73°; O3-C4-C5-O6 171°; C4-C5-N7-C8 -170°; C5-N7-C8-N9 83°, 0.00
2: C1-O2-O3-C4 114°; O2-O3-C4-C5 71°; O3-C4-C5-O6 -178°; C4-C5-N7-C8 -173°; C5-N7-C8-N9 81°; hydrogen bond N7-H···O2 2.25 Å, 0.18
3: C1-O2-O3-C4 122°; O2-O3-C4-C5 172°; O3-C4-C5-O6 167°; C4-C5-N7-C8 172°; C5-N7-C8-N9 -80°, 9.27

COP(=O)(OC)OCC(=O)NCBr

1: C1-O2-P3-O4 48°; O2-P3-O5-C6 -80°; O2-P3-O7-C8 163°; P3-O7-C8-C9 -98°; O7-C8-C9-O10 -117°; hydrogen bond N11-H···O4 1.88 Å, 0.00
2: C1-O2-P3-O4 -39°; O2-P3-O5-C6 84°; O2-P3-O7-C8 -169°; P3-O7-C8-C9 177°; O7-C8-C9-O10 -174°, 11.43
3: C1-O2-P3-O4 44°; O2-P3-O5-C6 168°; O2-P3-O7-C8 -84°; P3-O7-C8-C9 -169°; O7-C8-C9-O10 -179°, 11.89
4: C1-O2-P3-O4 53°; O2-P3-O5-C6 164°; O2-P3-O7-C8 53°; P3-O7-C8-C9 169°; O7-C8-C9-O10 -180°, 12.65
5: C1-O2-P3-O4 54°; O2-P3-O5-C6 56°; O2-P3-O7-C8 136°; P3-O7-C8-C9 78°; O7-C8-C9-O10 113°; hydrogen bond N11-H···O4 1.99 Å, 12.82